Effects of one substituent (calculated, gas phase, 298.15 K, ±2 kJ/mol)

Bond dissociation enthalpy

substituent: molecule, product, bond dissociation enthalpy (kJ/mol)
acetoxy: CC(=O)OC(CS(C)(=O)=O)OC(C)=O, [CH2]C(=O)OC(CS(C)(=O)=O)OC(C)=O + [H], 411
fluoromethyl: CC(=O)OC(CF)CS(C)(=O)=O, [CH2]C(=O)OC(CF)CS(C)(=O)=O + [H], 412
cyanomethyl: CC(=O)OC(CC#N)CS(C)(=O)=O, [CH2]C(=O)OC(CC#N)CS(C)(=O)=O + [H], 412
methoxy: COC(CS(C)(=O)=O)OC(C)=O, [CH2]C(=O)OC(CS(C)(=O)=O)OC + [H], 413
H: CC(=O)OCCS(C)(=O)=O, [CH2]C(=O)OCCS(C)(=O)=O + [H], 416
phenyl: CC(=O)OC(CS(C)(=O)=O)c1ccccc1, [CH2]C(=O)OC(CS(C)(=O)=O)c1ccccc1 + [H], 416
ethynyl: C#CC(CS(C)(=O)=O)OC(C)=O, C#CC(CS(C)(=O)=O)OC([CH2])=O + [H], 416

Hydrogenation of the C=O bond with [H][H]

substituent: molecule, product, reaction enthalpy (kJ/mol)
nitro: O=C(CS)C[N+](=O)[O-], O=[N+]([O-])CC(O)CS, -89
chloro: O=C(CS)CCl, OC(CS)CCl, -82
acetoxy: CC(=O)OCC(=O)CS, CC(=O)OCC(O)CS, -80
cyano: N#CCC(=O)CS, N#CCC(O)CS, -80
bromo: O=C(CS)CBr, OC(CS)CBr, -79
fluoro: O=C(CF)CS, OC(CF)CS, -78
trifluoromethyl: O=C(CS)CC(F)(F)F, OC(CS)CC(F)(F)F, -78
methoxycarbonyl: COC(=O)CC(=O)CS, COC(=O)CC(O)CS, -78
carbamoyl: NC(=O)CC(=O)CS, NC(=O)CC(O)CS, -77
ethynyl: C#CCC(=O)CS, C#CCC(O)CS, -77
methoxy: COCC(=O)CS, COCC(O)CS, -76
carboxy: O=C(O)CC(=O)CS, O=C(O)CC(O)CS, -76
dimethylamino: CN(C)CC(=O)CS, CN(C)CC(O)CS, -75
methylsulfonyl: CS(=O)(=O)CC(=O)CS, CS(=O)(=O)CC(O)CS, -74
hydroxy: O=C(CO)CS, OCC(O)CS, -73
mercapto: O=C(CS)CS, OC(CS)CS, -72
acetamido: CC(=O)NCC(=O)CS, CC(=O)NCC(O)CS, -72
aminomethyl: NCCC(=O)CS, NCCC(O)CS, -72
vinyl: C=CCC(=O)CS, C=CCC(O)CS, -71
phenyl: O=C(CS)Cc1ccccc1, OC(CS)Cc1ccccc1, -71
amino: NCC(=O)CS, NCC(O)CS, -70
H: CC(=O)CS, CC(O)CS, -69
methylthio: CSCC(=O)CS, CSCC(O)CS, -68
benzyl: O=C(CS)CCc1ccccc1, OC(CS)CCc1ccccc1, -67
methyl: CCC(=O)CS, CCC(O)CS, -67
cyclopropyl: O=C(CS)CC1CC1, OC(CS)CC1CC1, -66
isopropyl: CC(C)CC(=O)CS, CC(C)CC(O)CS, -66
ethyl: CCCC(=O)CS, CCCC(O)CS, -65
tert-butyl: CC(C)(C)CC(=O)CS, CC(C)(C)CC(O)CS, -64
hydroxymethyl: O=C(CS)CCO, OCCC(O)CS, -61

Proton affinity

substituent: molecule, product, proton affinity (kJ/mol)
cyano: C=CN1CCOC(C#N)C1, C=CN1CC[OH+]C(C#N)C1, 755
nitro: C=CN1CCOC([N+](=O)[O-])C1, C=CN1CC[OH+]C([N+](=O)[O-])C1, 759
trifluoromethyl: C=CN1CCOC(C(F)(F)F)C1, C=CN1CC[OH+]C(C(F)(F)F)C1, 769
fluoro: C=CN1CCOC(F)C1, C=CN1CC[OH+]C(F)C1, 773
bromo: C=CN1CCOC(Br)C1, C=CN1CC[OH+]C(Br)C1, 775
chloro: C=CN1CCOC(Cl)C1, C=CN1CC[OH+]C(Cl)C1, 776
methylsulfonyl: C=CN1CCOC(S(C)(=O)=O)C1, C=CN1CC[OH+]C(S(C)(=O)=O)C1, 799
H: C=CN1CCOCC1, C=CN1CC[OH+]CC1, 807
formyl: C=CN1CCOC(C=O)C1, C=CN1CC[OH+]C(C=O)C1, 809
ethynyl: C#CC1CN(C=C)CCO1, C#CC1CN(C=C)CC[OH+]1, 809
mercapto: C=CN1CCOC(S)C1, C=CN1CC[OH+]C(S)C1, 809
carboxy: C=CN1CCOC(C(=O)O)C1, C=CN1CC[OH+]C(C(=O)O)C1, 814
methyl: C=CN1CCOC(C)C1, C=CN1CC[OH+]C(C)C1, 821
methylthio: C=CN1CCOC(SC)C1, C=CN1CC[OH+]C(SC)C1, 823
hydroxy: C=CN1CCOC(O)C1, C=CN1CC[OH+]C(O)C1, 824
vinyl: C=CC1CN(C=C)CCO1, C=CC1CN(C=C)CC[OH+]1, 828
ethyl: C=CN1CCOC(CC)C1, C=CN1CC[OH+]C(CC)C1, 828
methoxy: C=CN1CCOC(OC)C1, C=CN1CC[OH+]C(OC)C1, 830
isopropyl: C=CN1CCOC(C(C)C)C1, C=CN1CC[OH+]C(C(C)C)C1, 832
acetyl: C=CN1CCOC(C(C)=O)C1, C=CN1CC[OH+]C(C(C)=O)C1, 833
tert-butyl: C=CN1CCOC(C(C)(C)C)C1, C=CN1CC[OH+]C(C(C)(C)C)C1, 836
phenyl: C=CN1CCOC(c2ccccc2)C1, C=CN1CC[OH+]C(c2ccccc2)C1, 836
methoxycarbonyl: C=CN1CCOC(C(=O)OC)C1, C=CN1CC[OH+]C(C(=O)OC)C1, 837
cyclopropyl: C=CN1CCOC(C2CC2)C1, C=CN1CC[OH+]C(C2CC2)C1, 839
hydroxymethyl: C=CN1CCOC(CO)C1, C=CN1CC[OH+]C(CO)C1, 839
acetoxy: C=CN1CCOC(OC(C)=O)C1, C=CN1CC[OH+]C(OC(C)=O)C1, 840
benzyl: C=CN1CCOC(Cc2ccccc2)C1, C=CN1CC[OH+]C(Cc2ccccc2)C1, 852